**Reaction enthalpies from bond strengths (calculated, gas phase, 298.15 K, bond dissociation enthalpies in kJ/mol, from a machine-learned potential, ±2 kJ/mol)**

NCCC#CCBr + chlorine (ClCl) → hydrogen chloride (Cl) + NCC(Cl)C#CCBr
Broken: H-C in NCCC#CCBr 371.5, Cl-Cl in chlorine (ClCl) 242.0
Formed: H-Cl in hydrogen chloride (Cl) 431.1, C-Cl in NCC(Cl)C#CCBr 299.3
ΔH = 613.5 - 730.4 = -116.9 kJ/mol

NCCC#CCO + ammonia (N) → NC#CCCN + methanol (CO)
Broken: C-C in NCCC#CCO 498.2, N-H in ammonia (N) 448.6
Formed: C-N in NC#CCCN 498.1, C-H in methanol (CO) 401.6
ΔH = 946.8 - 899.7 = 47.1 kJ/mol

O=C(O)CC#CCO + ammonia (N) → NCC#CCC(=O)O + water (O)
Broken: C-O in O=C(O)CC#CCO 339.9, N-H in ammonia (N) 448.6
Formed: C-N in NCC#CCC(=O)O 310.5, O-H in water (O) 496.4
ΔH = 788.5 - 806.9 = -18.4 kJ/mol

O=CCC#CCC1CC1 + hydrogen ([H][H]) → C#CCC=O + methylcyclopropane (CC1CC1)
Broken: C-C in O=CCC#CCC1CC1 512.3, H-H in hydrogen ([H][H]) 435.4
Formed: C-H in C#CCC=O 559.5, C-H in methylcyclopropane (CC1CC1) 412.2
ΔH = 947.7 - 971.7 = -24.0 kJ/mol